**Isomers, computed (gas phase, 298.15 K)**

C15H14N2O (±1.2 kJ/mol)

isomer	enthalpy above the lowest of these (kJ/mol)
Nc1ccc(CC(=O)/N=C\c2ccccc2)cc1	4
Nc1ccc(CC(=O)/N=C/c2ccccc2)cc1	0

C11H18 (±0.9 kJ/mol)

isomer	enthalpy above the lowest of these (kJ/mol)
C#C[C@H]1CC[C@@H](C)[C@H]1C(C)C	5
C#C[C@H]1CC[C@H](C)[C@@H]1C(C)C	4
C#C[C@H]1CC[C@H](C)[C@H]1C(C)C	0
C#C[C@H]1CC[C@@H](C)[C@@H]1C(C)C	0

C9H8F2OS (±1 kJ/mol)

isomer	enthalpy above the lowest of these (kJ/mol)
Cc1ccc2c(c1)S[C@H](F)O[C@H]2F	1
Cc1ccc2c(c1)S[C@H](F)O[C@@H]2F	0

C11H13N3O4S2 (±4 kJ/mol)

isomer	enthalpy above the lowest of these (kJ/mol)
C#C[C@]1(C)CC[C@@H](S(=O)(=O)Nc2cc(/C=N\O)sn2)O1	270
O=C(Oc1nnon1)[C@H]1CC[C@H]2SCS[C@]23CCO[C@H]13	170
COc1sc(CNc2cncn2C(=O)OCO)cc1S	0

C8H14N2O3 (±2 kJ/mol)

isomer	enthalpy above the lowest of these (kJ/mol)
COC(=O)[C@H](N)C(=O)NCC1CC1	94
CC(=O)OCNC(=O)[C@H](N)C1CC1	62
C=CC[C@H](N)C(=O)NCC(=O)OC	61
N[C@H](C(=O)NCCC(=O)O)C1CC1	41
C=CCCNC(=O)[C@H](N)CC(=O)O	8
C=C(C)[C@H](N)C(=O)NCCC(=O)O	0

C14H17N3O5 (±4 kJ/mol)

isomer	enthalpy above the lowest of these (kJ/mol)
COc1cc(N)c(OCO)cc1/C=C\OCCc1conn1	176
C[C@]1(C(=O)[C@H](CCO)CC(=O)c2ccc(C(N)=O)nn2)CO1	0

C13H14ClF2NS (±1.2 kJ/mol)

isomer	enthalpy above the lowest of these (kJ/mol)
Cc1ccc(/C=N\[C@H]2CCS[C@H](F)[C@H]2F)c(Cl)c1	32
Cc1ccc(/C=N/[C@H]2CCS[C@H](F)[C@H]2F)c(Cl)c1	9
Cc1ccc(/C=N/[C@H]2CCS[C@@H](F)[C@H]2F)c(Cl)c1	9
Cc1ccc(/C=N/[C@H]2CCS[C@H](F)[C@@H]2F)c(Cl)c1	0

C7H14O4S (±0.9 kJ/mol)

isomer	enthalpy above the lowest of these (kJ/mol)
COC(C[C@H]1CO1)(OC)[S@](C)=O	9
COC(C[C@H]1CO1)(OC)[S@@](C)=O	0